## Interaction energies (computed, isolated molecules, molecules kept rigid in the shapes that they have in contact, zero with the same shapes far apart, ±0.4 kJ/mol)

### NCC(N)=O and OC=O, O···H

| distance (Å) | interaction energy (kJ/mol) |
| --- | --- |
| 1.22 | -16 |
| 1.42 | -69 |
| 1.62 | -80 |
| 1.82 | -75 |
| 2.02 | -64 |
| 2.32 | -48 |
| 2.62 | -35 |
| 3.12 | -21 |
| 3.62 | -13 |
| 4.62 | -6 |
| 5.62 | -3 |
| 7.62 | -1 |

### SC#CCCl and toluene (Cc1ccccc1), S···C

| distance (Å) | interaction energy (kJ/mol) |
| --- | --- |
| 3.26 | -16 |
| 3.46 | -25 |
| 3.66 | -27 |
| 3.86 | -26 |
| 4.06 | -23 |
| 4.36 | -19 |
| 4.66 | -15 |
| 5.16 | -10 |
| 5.66 | -6 |
| 6.66 | -3 |
| 7.66 | -1 |
| 9.66 | 0 |

### [SiH3][SiH2]CS and water (O), S···H

| distance (Å) | interaction energy (kJ/mol) |
| --- | --- |
| 2.06 | -10 |
| 2.26 | -21 |
| 2.46 | -24 |
| 2.66 | -23 |
| 2.86 | -20 |
| 3.16 | -15 |
| 3.46 | -11 |
| 3.96 | -7 |
| 4.46 | -4 |
| 5.46 | -2 |
| 6.46 | -1 |
| 8.46 | 0 |

### CC/C=C/C[SiH3] and dimethyl ether (COC), Si···O

| distance (Å) | interaction energy (kJ/mol) |
| --- | --- |
| 2.79 | -8 |
| 2.99 | -14 |
| 3.19 | -16 |
| 3.39 | -15 |
| 3.59 | -13 |
| 3.89 | -10 |
| 4.19 | -8 |
| 4.69 | -5 |
| 5.19 | -3 |
| 6.19 | -1 |
| 7.19 | -1 |
| 9.19 | 0 |

### C[SiH2]CO and hydrogen sulfide (S), Si···S

| distance (Å) | interaction energy (kJ/mol) |
| --- | --- |
| 3.84 | -10 |
| 4.04 | -15 |
| 4.24 | -16 |
| 4.44 | -15 |
| 4.64 | -13 |
| 4.94 | -10 |
| 5.24 | -8 |
| 5.74 | -5 |
| 6.24 | -3 |
| 7.24 | -1 |
| 8.24 | -1 |
| 10.24 | 0 |

### chlorobenzene (Clc1ccccc1) and bromine (BrBr), C···Br

| distance (Å) | interaction energy (kJ/mol) |
| --- | --- |
| 2.71 | -6 |
| 2.91 | -14 |
| 3.11 | -16 |
| 3.31 | -15 |
| 3.51 | -13 |
| 3.81 | -10 |
| 4.11 | -7 |
| 4.61 | -4 |
| 5.11 | -3 |
| 6.11 | -1 |
| 7.11 | 0 |
| 9.11 | 0 |